**Vibrations (calculated, gas phase, harmonic)**

OC[C@H]1CO[C@@H](C(F)(F)F)C1, C6H9F3O2:

Vibrational wavenumbers, cm⁻¹: 34, 72, 107, 146, 205, 228, 255, 268, 309, 400, 421, 462, 529, 585, 610, 682, 718, 822, 882, 933, 952, 972, 1027, 1067, 1094, 1106, 1149, 1153, 1181, 1210, 1230, 1243, 1252, 1293, 1301, 1319, 1335, 1356, 1359, 1414, 1431, 1465, 1504, 1524, 1533, 2997, 3015, 3041, 3063, 3073, 3077, 3135, 3149, 3860
Zero-point energy: 98.0 kcal/mol
Entropy at 298.15 K (vibrations below 60 cm^-1 counted as 60): 423.1 J/(mol K)
Rotational constants (GHz): 2.536, 0.595, 0.561

OC[C@H]1CO[C@H](F)C1, C5H9FO2:

Vibrational wavenumbers, cm⁻¹: 50, 147, 172, 249, 344, 411, 436, 502, 540, 752, 797, 825, 862, 931, 961, 980, 1011, 1032, 1048, 1111, 1132, 1162, 1217, 1222, 1246, 1294, 1319, 1358, 1362, 1381, 1391, 1416, 1446, 1484, 1518, 1532, 3006, 3051, 3080, 3089, 3093, 3120, 3134, 3148, 3800
Zero-point energy: 90.3 kcal/mol
Entropy at 298.15 K (vibrations below 60 cm^-1 counted as 60): 358.4 J/(mol K)
Rotational constants (GHz): 3.937, 1.487, 1.467

OC[C@H]1CO[C@@H](F)C1, C5H9FO2:

Vibrational wavenumbers, cm⁻¹: 44, 113, 144, 228, 251, 372, 402, 459, 510, 715, 803, 858, 872, 945, 958, 983, 998, 1042, 1082, 1100, 1152, 1182, 1198, 1230, 1255, 1292, 1299, 1338, 1354, 1382, 1384, 1418, 1459, 1489, 1527, 1539, 3012, 3060, 3074, 3077, 3093, 3132, 3132, 3137, 3862
Zero-point energy: 90.0 kcal/mol
Entropy at 298.15 K (vibrations below 60 cm^-1 counted as 60): 367.4 J/(mol K)
Rotational constants (GHz): 3.530, 1.481, 1.365

OO[C@H]1C[C@H](Cl)CO1, C4H7ClO3:

Vibrational wavenumbers, cm⁻¹: 47, 116, 188, 237, 307, 354, 369, 458, 600, 653, 742, 785, 848, 924, 940, 961, 972, 1034, 1080, 1095, 1132, 1231, 1243, 1272, 1299, 1323, 1361, 1375, 1401, 1411, 1480, 1510, 3025, 3079, 3125, 3140, 3152, 3160, 3732
Zero-point energy: 73.1 kcal/mol
Entropy at 298.15 K (vibrations below 60 cm^-1 counted as 60): 368.3 J/(mol K)
Rotational constants (GHz): 4.679, 0.944, 0.895

OO[C@H]1C[C@@H](Cl)CO1, C4H7ClO3:

Vibrational wavenumbers, cm⁻¹: 48, 126, 203, 256, 272, 341, 348, 442, 504, 604, 735, 824, 850, 920, 949, 967, 1024, 1034, 1085, 1123, 1140, 1230, 1241, 1290, 1304, 1338, 1366, 1377, 1398, 1405, 1491, 1523, 3044, 3087, 3118, 3122, 3150, 3156, 3742
Zero-point energy: 73.2 kcal/mol
Entropy at 298.15 K (vibrations below 60 cm^-1 counted as 60): 369.7 J/(mol K)
Rotational constants (GHz): 4.401, 0.900, 0.844

OO[C@H]1CCCO1, C4H8O3:

Vibrational wavenumbers, cm⁻¹: 69, 151, 234, 279, 365, 427, 591, 619, 742, 835, 878, 917, 946, 948, 969, 1018, 1064, 1111, 1157, 1225, 1243, 1272, 1318, 1333, 1368, 1376, 1400, 1412, 1489, 1506, 1528, 3036, 3075, 3083, 3113, 3128, 3137, 3147, 3730
Zero-point energy: 79.0 kcal/mol
Entropy at 298.15 K (vibrations below 60 cm^-1 counted as 60): 341.8 J/(mol K)
Rotational constants (GHz): 5.605, 2.080, 1.739